A distorted molecule: calculated positions (Å) and forces (eV/Å, ±0.009); atoms in the order of the SMILES, hydrogens last

CC(=O)C[C@@H]1C(=O)NC(=O)[C@@H]1C=O

Energy above the relaxed shape: 6.47 eV

atom x y z Fx Fy Fz
C1 0.17 -0.82 2.70 2.37 -4.82 5.66
C2 -0.15 -0.53 1.31 11.93 12.65 14.42
O3 -0.71 -1.14 0.68 -13.86 -15.02 -15.24
C4 0.44 0.69 0.95 4.02 5.43 -1.58
C5 0.21 1.24 -0.44 -3.14 -6.76 -1.33
C6 -1.41 1.34 -0.64 10.50 -6.53 -7.02
O7 -2.05 1.93 0.00 -9.08 7.68 8.34
N8 -1.74 0.60 -1.76 -6.71 3.63 2.25
C9 -0.79 -0.08 -2.19 2.38 -8.31 -7.04
O10 -0.90 -0.93 -3.11 -0.49 1.27 1.11
C11 0.51 0.03 -1.66 1.97 5.94 3.34
C12 1.26 -1.12 -1.23 3.83 -4.11 4.51
O13 2.26 -1.16 -0.32 -5.14 0.76 -5.12
H14 0.01 -0.24 3.62 -0.06 0.91 -1.18
H15 -0.28 -1.79 3.06 -0.78 0.58 -0.83
H16 1.23 -1.31 2.94 -1.40 1.80 -1.33
H17 1.56 0.71 1.17 -1.43 -0.39 -0.21
H18 0.08 1.50 1.56 -0.43 0.21 1.01
H19 0.54 2.13 -0.72 1.94 3.49 -0.62
H20 -2.77 0.48 -2.05 2.38 0.06 0.32
H21 1.11 0.54 -2.42 0.14 0.08 -0.06
H22 0.82 -2.11 -1.65 1.08 1.45 0.61